Conformers (calculated, gas phase, atoms numbered as in the SMILES, hydrogens last, from a machine-learned potential, ±0.004 eV):

**CN[C@H]1O[C@H](N(B(O)O)C(C)=O)C[C@@H]1Cl**

| conformer | shape | relative energy (eV) |
| --- | --- | --- |
| 1 | C1-N2-C3-O4 -52°; O4-C5-N6-B7 -61°; C5-N6-B7-O8 177°; N6-B7-O8-H22 -1°; N6-B7-O9-H23 -180°; hydrogen bond O8-H···O12 1.74 Å | 0.000 |
| 2 | C1-N2-C3-O4 64°; O4-C5-N6-B7 -43°; C5-N6-B7-O8 -161°; N6-B7-O8-H22 -179°; N6-B7-O9-H23 9°; hydrogen bond O9-H···O4 1.78 Å | 0.076 |
| 3 | C1-N2-C3-O4 -50°; O4-C5-N6-B7 -47°; C5-N6-B7-O8 -159°; N6-B7-O8-H22 -178°; N6-B7-O9-H23 10°; hydrogen bond O9-H···O4 1.79 Å | 0.101 |
| 4 | C1-N2-C3-O4 64°; O4-C5-N6-B7 -55°; C5-N6-B7-O8 -163°; N6-B7-O8-H22 -5°; N6-B7-O9-H23 16°; hydrogen bond O8-H···O12 1.79 Å; hydrogen bond O9-H···O4 1.90 Å | 0.130 |
| 5 | C1-N2-C3-O4 67°; O4-C5-N6-B7 -41°; C5-N6-B7-O8 147°; N6-B7-O8-H22 -8°; N6-B7-O9-H23 176° | 0.257 |

**CN[C@H]1O[C@@H](N(B(O)O)C(C)=O)C[C@H]1Cl**

| conformer | shape | relative energy (eV) |
| --- | --- | --- |
| 1 | C1-N2-C3-O4 72°; O4-C5-N6-B7 75°; C5-N6-B7-O8 -12°; N6-B7-O8-H22 -13°; N6-B7-O9-H23 4°; hydrogen bond O8-H···N2 1.79 Å; hydrogen bond O9-H···O12 1.77 Å | 0.000 |
| 2 | C1-N2-C3-O4 75°; O4-C5-N6-B7 66°; C5-N6-B7-O8 -9°; N6-B7-O8-H22 -9°; N6-B7-O9-H23 180°; hydrogen bond O8-H···N2 1.75 Å | 0.008 |
| 3 | C1-N2-C3-O4 89°; O4-C5-N6-B7 -132°; C5-N6-B7-O8 179°; N6-B7-O8-H22 0°; N6-B7-O9-H23 180°; hydrogen bond O8-H···O12 1.73 Å | 0.249 |
| 4 | C1-N2-C3-O4 171°; O4-C5-N6-B7 -130°; C5-N6-B7-O8 0°; N6-B7-O8-H22 180°; N6-B7-O9-H23 0°; hydrogen bond O9-H···O12 1.73 Å | 0.290 |
| 5 | C1-N2-C3-O4 178°; O4-C5-N6-B7 38°; C5-N6-B7-O8 -11°; N6-B7-O8-H22 -6°; N6-B7-O9-H23 179°; hydrogen bond O8-H···O4 1.86 Å | 0.323 |

**CN[C@H]1O[C@@H](N(B(O)O)C(C)=O)C[C@@H]1Cl**

| conformer | shape | relative energy (eV) |
| --- | --- | --- |
| 1 | C1-N2-C3-O4 172°; O4-C5-N6-B7 71°; C5-N6-B7-O8 -13°; N6-B7-O8-H22 -9°; N6-B7-O9-H23 180°; hydrogen bond O8-H···N2 1.82 Å | 0.000 |
| 2 | C1-N2-C3-O4 77°; O4-C5-N6-B7 58°; C5-N6-B7-O8 163°; N6-B7-O8-H22 5°; N6-B7-O9-H23 -20°; hydrogen bond O8-H···O12 1.80 Å; hydrogen bond O9-H···O4 1.95 Å | 0.093 |
| 3 | C1-N2-C3-O4 62°; O4-C5-N6-B7 -111°; C5-N6-B7-O8 178°; N6-B7-O8-H22 180°; N6-B7-O9-H23 179°; hydrogen bond N2-H···O12 2.23 Å | 0.211 |
| 4 | C1-N2-C3-O4 67°; O4-C5-N6-B7 54°; C5-N6-B7-O8 21°; N6-B7-O8-H22 -175°; N6-B7-O9-H23 -176° | 0.312 |